# Calculated proton affinities of C=CC(CC(C)=O)(OC)OC (gas phase, 298.15 K, ±0.5 kcal/mol)

ion formed: atom, proton affinity (kcal/mol)
C=CC(CC(C)=O)(OC)[OH+]C: O, 214.4
C=CC(CC(C)=[OH+])(OC)OC: O, 214.0